## Calculated conformers of Cc1ccc(C[C@](N)(F)C#N)cc1 (isolated molecules, atoms numbered as in the SMILES, hydrogens last, ±0.1 kcal/mol)

| conformer | shape | ΔE (kcal/mol) |
| --- | --- | --- |
| 1 | C4-C5-C6-C7 80°; C5-C6-C7-N8 54°; C6-C7-N8-H21 -178° | 0.00 |
| 2 | C4-C5-C6-C7 -84°; C5-C6-C7-N8 -178°; C6-C7-N8-H21 -57° | 1.45 |
| 3 | C4-C5-C6-C7 -92°; C5-C6-C7-N8 -66°; C6-C7-N8-H21 -56° | 1.73 |
| 4 | C4-C5-C6-C7 94°; C5-C6-C7-N8 -60°; C6-C7-N8-H21 45° | 2.27 |
| 5 | C4-C5-C6-C7 -86°; C5-C6-C7-N8 176°; C6-C7-N8-H21 42° | 3.96 |